**Bonds broken and formed, calculated (gas phase, 298.15 K, bond dissociation enthalpies in kcal/mol, ±0.4 kcal/mol)**

CPCN + water (O) -> CPO + methylamine (CN): ΔH -4.7 kcal/mol
  broken: P-C in CPCN 63.6, O-H in water (O) 118.6
  formed: P-O in CPO 94.2, C-H in methylamine (CN) 92.7